# Computed conformers (isolated molecules, atoms numbered as in the SMILES, hydrogens last, from a machine-learned potential, ±0.004 eV)

## N#C[C@@H](CN)CC1CC1

| conformer | shape | relative energy (eV) |
| --- | --- | --- |
| 1 | C2-C3-C4-N5 -57°; C3-C4-N5-H13 61°; C2-C3-C6-C7 61°; C3-C6-C7-C8 81° | 0.000 |
| 2 | C2-C3-C4-N5 -61°; C3-C4-N5-H13 -173°; C2-C3-C6-C7 62°; C3-C6-C7-C8 80° | 0.004 |
| 3 | C2-C3-C4-N5 63°; C3-C4-N5-H13 -69°; C2-C3-C6-C7 175°; C3-C6-C7-C8 90° | 0.009 |
| 4 | C2-C3-C4-N5 -56°; C3-C4-N5-H13 -59°; C2-C3-C6-C7 64°; C3-C6-C7-C8 -156° | 0.011 |
| 5 | C2-C3-C4-N5 61°; C3-C4-N5-H13 -70°; C2-C3-C6-C7 60°; C3-C6-C7-C8 151° | 0.014 |

## N#C[C@@H](CN)CO

| conformer | shape | relative energy (eV) |
| --- | --- | --- |
| 1 | C2-C3-C4-N5 -178°; C3-C4-N5-H11 -167°; C2-C3-C6-O7 167°; C3-C6-O7-H15 51°; hydrogen bond O7-H···N5 2.00 Å | 0.000 |
| 2 | C2-C3-C4-N5 75°; C3-C4-N5-H11 178°; C2-C3-C6-O7 -166°; C3-C6-O7-H15 75° | 0.029 |
| 3 | C2-C3-C4-N5 177°; C3-C4-N5-H11 159°; C2-C3-C6-O7 -67°; C3-C6-O7-H15 69° | 0.057 |
| 4 | C2-C3-C4-N5 -56°; C3-C4-N5-H11 63°; C2-C3-C6-O7 -59°; C3-C6-O7-H15 69° | 0.074 |
| 5 | C2-C3-C4-N5 178°; C3-C4-N5-H11 -66°; C2-C3-C6-O7 -67°; C3-C6-O7-H15 69° | 0.095 |

## N#C[C@@H](CN)OC(F)(F)F

| conformer | shape | relative energy (eV) |
| --- | --- | --- |
| 1 | C2-C3-C4-N5 59°; C3-C4-N5-H14 -63°; C2-C3-O6-C7 88°; C3-O6-C7-F8 63° | 0.000 |
| 2 | C2-C3-C4-N5 -174°; C3-C4-N5-H14 169°; C2-C3-O6-C7 90°; C3-O6-C7-F8 64° | 0.010 |
| 3 | C2-C3-C4-N5 -60°; C3-C4-N5-H14 -163°; C2-C3-O6-C7 90°; C3-O6-C7-F8 63° | 0.025 |
| 4 | C2-C3-C4-N5 -57°; C3-C4-N5-H14 -61°; C2-C3-O6-C7 91°; C3-O6-C7-F8 -178° | 0.029 |

## N#C[C@@H](CO)C(N)=O

| conformer | shape | relative energy (eV) |
| --- | --- | --- |
| 1 | C2-C3-C4-O5 -166°; C3-C4-O5-H12 -56°; C2-C3-C6-N7 18°; C3-C6-N7-H13 -8°; hydrogen bond O5-H···O8 1.98 Å | 0.000 |
| 2 | C2-C3-C4-O5 68°; C3-C4-O5-H12 74°; C2-C3-C6-N7 30°; C3-C6-N7-H13 -177° | 0.054 |
| 3 | C2-C3-C4-O5 59°; C3-C4-O5-H12 -74°; C2-C3-C6-N7 -1°; C3-C6-N7-H13 -7° | 0.093 |
| 4 | C2-C3-C4-O5 54°; C3-C4-O5-H12 -72°; C2-C3-C6-N7 -79°; C3-C6-N7-H13 -5°; hydrogen bond N7-H···O5 2.06 Å | 0.102 |
| 5 | C2-C3-C4-O5 60°; C3-C4-O5-H12 170°; C2-C3-C6-N7 0°; C3-C6-N7-H13 -9° | 0.119 |

## N#C[C@@H](CO)CBr

| conformer | shape | relative energy (eV) |
| --- | --- | --- |
| 1 | C2-C3-C4-O5 61°; C3-C4-O5-H11 -73°; C2-C3-C6-Br7 171° | 0.000 |
| 2 | C2-C3-C4-O5 -60°; C3-C4-O5-H11 69°; C2-C3-C6-Br7 173° | 0.038 |
| 3 | C2-C3-C4-O5 66°; C3-C4-O5-H11 -175°; C2-C3-C6-Br7 171° | 0.048 |
| 4 | C2-C3-C4-O5 -60°; C3-C4-O5-H11 68°; C2-C3-C6-Br7 65° | 0.065 |
| 5 | C2-C3-C4-O5 -65°; C3-C4-O5-H11 172°; C2-C3-C6-Br7 170° | 0.095 |

## N#C[C@@H](CO)CCO

| conformer | shape | relative energy (eV) |
| --- | --- | --- |
| 1 | C2-C3-C4-O5 174°; C3-C4-O5-H12 -80°; C2-C3-C6-C7 -67°; C3-C6-C7-O8 -76°; C6-C7-O8-H17 177°; hydrogen bond O5-H···O8 2.03 Å | 0.000 |
| 2 | C2-C3-C4-O5 61°; C3-C4-O5-H12 -69°; C2-C3-C6-C7 60°; C3-C6-C7-O8 59°; C6-C7-O8-H17 -173° | 0.035 |
| 3 | C2-C3-C4-O5 54°; C3-C4-O5-H12 65°; C2-C3-C6-C7 -57°; C3-C6-C7-O8 -76°; C6-C7-O8-H17 -179°; hydrogen bond O5-H···O8 1.84 Å | 0.044 |
| 4 | C2-C3-C4-O5 72°; C3-C4-O5-H12 79°; C2-C3-C6-C7 -179°; C3-C6-C7-O8 77°; C6-C7-O8-H17 178°; hydrogen bond O5-H···O8 2.03 Å | 0.077 |
| 5 | C2-C3-C4-O5 -162°; C3-C4-O5-H12 170°; C2-C3-C6-C7 171°; C3-C6-C7-O8 77°; C6-C7-O8-H17 -71°; hydrogen bond O8-H···O5 1.88 Å | 0.097 |